Calculated bond lengths and angles (isolated molecules, atoms numbered as in the SMILES, hydrogens last):

NCc1cccc(NC(=O)Cc2ccccc2)c1:

{"bond": "N1-C2", "length_angstrom": 1.464}
{"bond": "C2-C3", "length_angstrom": 1.509}
{"bond": "C3:C4", "length_angstrom": 1.391}
{"bond": "C4:C5", "length_angstrom": 1.392}
{"bond": "C5:C6", "length_angstrom": 1.384}
{"bond": "C6:C7", "length_angstrom": 1.398}
{"bond": "C7-N8", "length_angstrom": 1.406}
{"bond": "N8-C9", "length_angstrom": 1.362}
{"bond": "C9=O10", "length_angstrom": 1.216}
{"bond": "C9-C11", "length_angstrom": 1.529}
{"bond": "C11-C12", "length_angstrom": 1.501}
{"bond": "C12:C13", "length_angstrom": 1.396}
{"bond": "C13:C14", "length_angstrom": 1.390}
{"bond": "C14:C15", "length_angstrom": 1.391}
{"bond": "C15:C16", "length_angstrom": 1.391}
{"bond": "C16:C17", "length_angstrom": 1.391}
{"bond": "C7:C18", "length_angstrom": 1.392}
{"bond": "C18:C3", "length_angstrom": 1.397}
{"bond": "C17:C12", "length_angstrom": 1.396}

{"angle": "N1-C2-C3", "value_degrees": 114.9}
{"angle": "C2-C3-C4", "value_degrees": 120.8}
{"angle": "C2-C3-C18", "value_degrees": 119.2}
{"angle": "C4-C3-C18", "value_degrees": 119.9}
{"angle": "C3-C4-C5", "value_degrees": 120.1}
{"angle": "C4-C5-C6", "value_degrees": 120.2}
{"angle": "C5-C6-C7", "value_degrees": 120.1}
{"angle": "C6-C7-N8", "value_degrees": 116.7}
{"angle": "C6-C7-C18", "value_degrees": 119.9}
{"angle": "N8-C7-C18", "value_degrees": 123.4}
{"angle": "C7-N8-C9", "value_degrees": 128.5}
{"angle": "N8-C9-O10", "value_degrees": 124.7}
{"angle": "N8-C9-C11", "value_degrees": 115.2}
{"angle": "O10-C9-C11", "value_degrees": 120.1}

Nc1cccc(NC(=O)CC(=O)O)c1:

{"bond": "N1-C2", "length_angstrom": 1.395}
{"bond": "C2:C3", "length_angstrom": 1.395}
{"bond": "C3:C4", "length_angstrom": 1.389}
{"bond": "C4:C5", "length_angstrom": 1.386}
{"bond": "C5:C6", "length_angstrom": 1.397}
{"bond": "C6-N7", "length_angstrom": 1.407}
{"bond": "N7-C8", "length_angstrom": 1.354}
{"bond": "C8=O9", "length_angstrom": 1.217}
{"bond": "C8-C10", "length_angstrom": 1.529}
{"bond": "C10-C11", "length_angstrom": 1.503}
{"bond": "C11=O12", "length_angstrom": 1.208}
{"bond": "C11-O13", "length_angstrom": 1.340}
{"bond": "C6:C14", "length_angstrom": 1.391}
{"bond": "C14:C2", "length_angstrom": 1.397}

{"angle": "N1-C2-C3", "value_degrees": 120.4}
{"angle": "N1-C2-C14", "value_degrees": 119.4}
{"angle": "C3-C2-C14", "value_degrees": 120.1}
{"angle": "C2-C3-C4", "value_degrees": 119.6}
{"angle": "C3-C4-C5", "value_degrees": 120.9}
{"angle": "C4-C5-C6", "value_degrees": 119.3}
{"angle": "C5-C6-N7", "value_degrees": 116.4}
{"angle": "C5-C6-C14", "value_degrees": 120.5}
{"angle": "N7-C6-C14", "value_degrees": 123.1}
{"angle": "C6-N7-C8", "value_degrees": 128.4}
{"angle": "N7-C8-O9", "value_degrees": 125.9}
{"angle": "N7-C8-C10", "value_degrees": 115.5}
{"angle": "O9-C8-C10", "value_degrees": 118.5}
{"angle": "C8-C10-C11", "value_degrees": 118.5}

Nc1cccc(NC(=O)CC=O)c1:

{"bond": "N1-C2", "length_angstrom": 1.395}
{"bond": "C2:C3", "length_angstrom": 1.395}
{"bond": "C3:C4", "length_angstrom": 1.389}
{"bond": "C4:C5", "length_angstrom": 1.386}
{"bond": "C5:C6", "length_angstrom": 1.398}
{"bond": "C6-N7", "length_angstrom": 1.407}
{"bond": "N7-C8", "length_angstrom": 1.354}
{"bond": "C8=O9", "length_angstrom": 1.218}
{"bond": "C8-C10", "length_angstrom": 1.525}
{"bond": "C10-C11", "length_angstrom": 1.502}
{"bond": "C11=O12", "length_angstrom": 1.210}
{"bond": "C6:C13", "length_angstrom": 1.391}
{"bond": "C13:C2", "length_angstrom": 1.397}

{"angle": "N1-C2-C3", "value_degrees": 120.4}
{"angle": "N1-C2-C13", "value_degrees": 119.4}
{"angle": "C3-C2-C13", "value_degrees": 120.1}
{"angle": "C2-C3-C4", "value_degrees": 119.6}
{"angle": "C3-C4-C5", "value_degrees": 120.9}
{"angle": "C4-C5-C6", "value_degrees": 119.3}
{"angle": "C5-C6-N7", "value_degrees": 116.4}
{"angle": "C5-C6-C13", "value_degrees": 120.5}
{"angle": "N7-C6-C13", "value_degrees": 123.1}
{"angle": "C6-N7-C8", "value_degrees": 128.3}
{"angle": "N7-C8-O9", "value_degrees": 125.8}
{"angle": "N7-C8-C10", "value_degrees": 115.9}
{"angle": "O9-C8-C10", "value_degrees": 118.3}
{"angle": "C8-C10-C11", "value_degrees": 122.5}

Nc1cccc(NC(=O)CCl)c1:

{"bond": "N1-C2", "length_angstrom": 1.393}
{"bond": "C2:C3", "length_angstrom": 1.395}
{"bond": "C3:C4", "length_angstrom": 1.388}
{"bond": "C4:C5", "length_angstrom": 1.386}
{"bond": "C5:C6", "length_angstrom": 1.396}
{"bond": "C6-N7", "length_angstrom": 1.408}
{"bond": "N7-C8", "length_angstrom": 1.351}
{"bond": "C8=O9", "length_angstrom": 1.217}
{"bond": "C8-C10", "length_angstrom": 1.523}
{"bond": "C10-Cl11", "length_angstrom": 1.783}
{"bond": "C6:C12", "length_angstrom": 1.390}
{"bond": "C12:C2", "length_angstrom": 1.397}

{"angle": "N1-C2-C3", "value_degrees": 120.5}
{"angle": "N1-C2-C12", "value_degrees": 119.5}
{"angle": "C3-C2-C12", "value_degrees": 120.0}
{"angle": "C2-C3-C4", "value_degrees": 119.7}
{"angle": "C3-C4-C5", "value_degrees": 120.9}
{"angle": "C4-C5-C6", "value_degrees": 119.2}
{"angle": "C5-C6-N7", "value_degrees": 116.6}
{"angle": "C5-C6-C12", "value_degrees": 120.7}
{"angle": "N7-C6-C12", "value_degrees": 122.7}
{"angle": "C6-N7-C8", "value_degrees": 128.5}
{"angle": "N7-C8-O9", "value_degrees": 126.4}
{"angle": "N7-C8-C10", "value_degrees": 116.7}
{"angle": "O9-C8-C10", "value_degrees": 116.8}
{"angle": "C8-C10-Cl11", "value_degrees": 116.5}